Tautomeric equilibria (computed, gas phase, 298.15 K, ±3 kJ/mol):

tautomer A: tautomer B | ΔH (A to B) (kJ/mol) | ΔG (A to B) (kJ/mol)
C#Cc1cc2cccc(NC(C)=O)c2[nH]1: C#Cc1cc2cccc(NC(=C)O)c2[nH]1 | 103.7 | 105.4
C#Cc1cc2cccc(NC(C)=O)c2[nH]1: C#Cc1cc2cccc(N=C(C)O)c2[nH]1 | 46.5 | 47.6
C#Cc1cc2cccc(OC(C)=O)c2[nH]1: C#Cc1cc2cccc(OC(=C)O)c2[nH]1 | 96.9 | 99.7
C#Cc1cccc2cc(C(N)=O)[nH]c12: C#Cc1cccc2c1=NC(=C(N)O)C=2 | 108.7 | 113.7
C#Cc1cccc2cc(C(N)=O)[nH]c12: C#Cc1cccc2cc(C(=N)O)[nH]c12 | 53.0 | 57.8
C#Cc1cccc2cc(C(N)=O)[nH]c12: C#Cc1cccc2c1=NC(C(N)=O)C=2 | 132.3 | 135.2
C#Cc1cccc2cc(C(N)=O)[nH]c12: C#Cc1cccc2c1=NC(C(=N)O)C=2 | 191.1 | 194.8